Computed bond lengths and angles (gas phase, atoms numbered as in the SMILES, hydrogens last):

**CC(=O)C[C@@H](CO)c1ccc(C)cc1**

| bond | length (Å) |
| --- | --- |
| C1-C2 | 1.502 |
| C2=O3 | 1.217 |
| C2-C4 | 1.510 |
| C4-C5 | 1.544 |
| C5-C6 | 1.537 |
| C6-O7 | 1.414 |
| C5-C8 | 1.510 |
| C8:C9 | 1.393 |
| C9:C10 | 1.392 |
| C10:C11 | 1.392 |
| C11-C12 | 1.503 |
| C11:C13 | 1.396 |
| C13:C14 | 1.389 |
| C14:C8 | 1.397 |

| angle | value (degrees) |
| --- | --- |
| C1-C2-O3 | 121.5 |
| C1-C2-C4 | 117.5 |
| O3-C2-C4 | 121.0 |
| C2-C4-C5 | 112.0 |
| C4-C5-C6 | 111.5 |
| C4-C5-C8 | 109.2 |
| C6-C5-C8 | 113.5 |
| C5-C6-O7 | 113.6 |
| C5-C8-C9 | 120.3 |
| C5-C8-C14 | 121.4 |
| C9-C8-C14 | 118.3 |
| C8-C9-C10 | 121.0 |
| C9-C10-C11 | 120.9 |
| C10-C11-C12 | 121.1 |

**CC(=O)C[C@@H](CO)c1ccncc1**

| bond | length (Å) |
| --- | --- |
| C1-C2 | 1.502 |
| C2=O3 | 1.217 |
| C2-C4 | 1.512 |
| C4-C5 | 1.544 |
| C5-C6 | 1.538 |
| C6-O7 | 1.413 |
| C5-C8 | 1.508 |
| C8:C9 | 1.391 |
| C9:C10 | 1.390 |
| C10:N11 | 1.334 |
| N11:C12 | 1.337 |
| C12:C13 | 1.389 |
| C13:C8 | 1.395 |

| angle | value (degrees) |
| --- | --- |
| C1-C2-O3 | 121.7 |
| C1-C2-C4 | 117.6 |
| O3-C2-C4 | 120.8 |
| C2-C4-C5 | 111.9 |
| C4-C5-C6 | 111.8 |
| C4-C5-C8 | 108.8 |
| C6-C5-C8 | 113.1 |
| C5-C6-O7 | 113.5 |
| C5-C8-C9 | 120.9 |
| C5-C8-C13 | 121.9 |
| C9-C8-C13 | 117.2 |
| C8-C9-C10 | 119.5 |
| C9-C10-N11 | 123.8 |
| C10-N11-C12 | 116.5 |

**CC(=O)CC[C@@H](CO)C1CCC1**

| bond | length (Å) |
| --- | --- |
| C1-C2 | 1.505 |
| C2=O3 | 1.215 |
| C2-C4 | 1.512 |
| C4-C5 | 1.523 |
| C5-C6 | 1.529 |
| C6-C7 | 1.526 |
| C7-O8 | 1.412 |
| C6-C9 | 1.516 |
| C9-C10 | 1.547 |
| C10-C11 | 1.544 |
| C11-C12 | 1.544 |
| C12-C9 | 1.546 |

| angle | value (degrees) |
| --- | --- |
| C1-C2-O3 | 121.2 |
| C1-C2-C4 | 116.2 |
| O3-C2-C4 | 122.6 |
| C2-C4-C5 | 115.7 |
| C4-C5-C6 | 114.6 |
| C5-C6-C7 | 113.5 |
| C5-C6-C9 | 110.2 |
| C7-C6-C9 | 110.4 |
| C6-C7-O8 | 113.2 |
| C6-C9-C10 | 118.9 |
| C6-C9-C12 | 118.7 |
| C10-C9-C12 | 88.2 |
| C9-C10-C11 | 88.2 |
| C10-C11-C12 | 88.3 |

**CC(=O)CC[C@@H](CO)c1ccc(C#N)cc1**

| bond | length (Å) |
| --- | --- |
| C1-C2 | 1.503 |
| C2=O3 | 1.212 |
| C2-C4 | 1.521 |
| C4-C5 | 1.527 |
| C5-C6 | 1.532 |
| C6-C7 | 1.527 |
| C7-O8 | 1.414 |
| C6-C9 | 1.510 |
| C9:C10 | 1.396 |
| C10:C11 | 1.389 |
| C11:C12 | 1.395 |
| C12-C13 | 1.435 |
| C13#N14 | 1.158 |
| C12:C15 | 1.397 |
| C15:C16 | 1.386 |
| C16:C9 | 1.398 |

| angle | value (degrees) |
| --- | --- |
| C1-C2-O3 | 122.2 |
| C1-C2-C4 | 116.9 |
| O3-C2-C4 | 121.0 |
| C2-C4-C5 | 113.4 |
| C4-C5-C6 | 112.9 |
| C5-C6-C7 | 110.1 |
| C5-C6-C9 | 113.2 |
| C7-C6-C9 | 110.6 |
| C6-C7-O8 | 112.8 |
| C6-C9-C10 | 120.4 |
| C6-C9-C16 | 121.0 |
| C10-C9-C16 | 118.5 |
| C9-C10-C11 | 121.2 |
| C10-C11-C12 | 119.5 |